Geometry (computed, gas phase, Å, at the energy minimum)

34
C14H18O2
H -1.271 1.116 0.330
C 0.075 -0.798 3.752
H 1.346 -0.179 -0.519
H -2.898 0.587 -3.918
C -0.302 -1.443 -0.022
C 0.254 -0.116 -0.542
H -1.410 -0.477 2.306
C 1.737 0.939 2.039
O 0.811 -1.665 4.147
C -1.853 0.501 -3.656
C -1.489 0.263 -2.337
H -1.394 -1.420 -0.085
C -0.318 -0.550 2.321
O -0.492 0.100 4.590
C 0.229 0.811 1.840
C -0.182 1.026 0.382
C -0.876 0.628 -4.639
H 2.003 0.884 3.095
H 1.200 -1.821 1.483
H 2.083 1.900 1.659
H 0.230 1.971 0.021
C -0.146 0.146 -1.972
H -0.250 1.586 2.441
H -0.314 -2.631 1.785
H 2.291 0.157 1.522
H 1.867 0.188 -2.701
C 0.464 0.515 -4.291
C 0.821 0.276 -2.967
C 0.118 -1.699 1.421
H -2.262 0.166 -1.585
H -1.159 0.812 -5.666
H -0.178 -0.125 5.475
H 0.034 -2.259 -0.664
H 1.231 0.611 -5.046
SMILES: C[C@H]1C[C@H](c2ccccc2)CC[C@H]1C(=O)O

34
C14H18O2
H -1.209 1.419 5.007
H -1.491 -1.106 -0.410
C 0.403 -2.055 -0.781
H -0.901 -2.068 0.936
C 0.490 0.831 -0.324
H -0.044 -2.939 -1.239
H 2.682 0.721 -3.007
C -3.041 1.684 2.173
O 1.306 -2.360 -3.834
C -1.485 1.321 3.966
C 1.878 -1.820 -2.735
H 1.275 -2.388 -0.211
H 0.890 -0.425 1.354
C 1.926 1.156 -2.355
C 1.492 0.177 -1.272
H 2.006 -2.844 -4.290
C 0.011 -0.118 0.776
C -0.591 -1.377 0.150
C -0.942 0.557 1.729
H -3.380 2.301 4.204
H -3.987 2.067 1.815
C 0.882 -1.089 -1.875
H 1.071 1.452 -2.967
H 2.372 -0.128 -0.698
H 0.333 0.314 3.432
H -0.373 1.179 -0.902
C -0.615 0.697 3.076
O 3.047 -1.964 -2.484
H 0.941 1.718 0.127
C -2.702 1.817 3.516
H 2.346 2.058 -1.911
H 0.028 -0.818 -2.502
C -2.169 1.061 1.290
H -2.448 0.967 0.248
SMILES: C[C@H]1C[C@@H](c2ccccc2)CC[C@@H]1C(=O)O

27
C10H16O
C 0.507 -1.512 -0.629
H 0.470 -2.594 1.254
C -2.609 0.328 0.081
H 0.701 0.930 2.755
H -0.192 2.416 2.425
H -0.144 3.422 0.042
H -0.481 -2.297 -2.389
C 0.708 1.536 0.667
C -0.582 -0.556 -0.247
H -3.639 0.618 0.178
H 1.224 -3.484 -0.077
C 0.464 -1.820 -2.125
O -1.692 1.244 0.490
C 0.416 -2.801 0.186
C 0.747 2.825 -0.152
H -0.530 -3.309 -0.009
C -1.998 -0.786 -0.378
H 0.786 2.612 -1.220
H 0.555 -0.910 -2.716
H 1.602 0.952 0.439
H 1.466 -1.037 -0.408
H 1.271 -2.498 -2.404
C -0.457 0.689 0.284
H -2.486 -1.665 -0.762
H 1.574 2.435 2.436
C 0.699 1.845 2.164
H 1.620 3.420 0.114
SMILES: CC(C)c1ccoc1C(C)C

23
C6H13FO2Si
Si 0.144 -1.028 -0.124
H -1.352 3.490 -0.339
H 1.592 0.535 -1.340
H -0.327 1.944 1.670
H 2.138 -2.391 -0.668
O -1.234 3.395 0.619
H -1.758 -0.127 1.200
H 2.037 -2.093 1.068
C 1.048 0.625 -0.399
C -0.846 -1.405 -1.652
H -0.425 -0.602 2.259
H -1.476 -1.826 1.555
H -1.551 -0.602 -1.869
F 0.999 3.275 1.004
C -0.180 2.562 0.786
H 1.752 0.789 0.418
C 0.088 1.746 -0.491
H -0.198 -1.520 -2.522
H 0.997 -3.303 0.318
C 1.452 -2.321 0.176
H -1.411 -2.331 -1.530
O -0.512 2.064 -1.498
C -0.979 -0.875 1.359
SMILES: C[Si](C)(C)CC(=O)[C@H](O)F

23
C7H12O3S
H 3.730 -0.050 -1.274
O -0.176 0.972 1.563
C -0.772 0.179 0.887
O -2.842 -1.320 1.557
O -3.196 0.490 -0.113
C 2.792 -0.035 -1.827
H -0.417 -1.761 0.175
H -2.647 2.150 2.095
H 1.244 -1.491 -2.340
H 0.953 1.148 -1.775
S -2.590 0.017 1.099
C -2.937 1.150 2.402
H 2.467 -2.218 -1.278
C 1.268 -0.509 -0.391
C 1.721 0.794 -1.085
C -0.206 -0.739 -0.153
H -4.013 1.085 2.549
H -2.405 0.839 3.294
H 1.822 -0.640 0.539
H -0.787 -0.592 -1.069
C 1.950 -1.295 -1.532
H 2.043 1.618 -0.454
H 2.996 0.208 -2.867
SMILES: CS(=O)(=O)C(=O)CC1CCC1

25
C10H12O3
H -1.547 -0.830 -0.625
C -0.166 1.847 2.175
H 1.427 1.156 -1.921
C 0.876 0.435 -2.498
O -0.520 -1.227 -3.023
O 0.520 -2.608 0.690
H -0.290 -1.244 -5.081
H -0.444 -0.499 3.354
H 1.458 0.808 -4.645
C -0.036 -2.275 -0.325
C -0.205 0.358 3.987
H -1.772 0.923 0.982
H 1.143 0.091 0.572
C 0.889 0.255 -3.920
C -0.696 0.923 1.123
C 0.072 0.108 0.404
C 0.031 -0.758 -4.179
O -0.707 1.565 3.452
H 0.928 1.789 2.204
H -0.280 -3.007 -1.112
C 0.007 -0.483 -2.008
H -0.452 2.875 1.957
H -0.666 0.229 4.962
C -0.451 -0.838 -0.630
H 0.882 0.410 4.106
SMILES: COC/C=C/[C@H](C=O)c1ccco1